Calculated geometry (gas phase, Å, at the energy minimum)

26
C11H11NO3
H -2.2505 2.4330 0.0483
O 0.5698 0.7258 0.1562
C -1.2487 2.1711 -0.2892
H -0.4312 -1.1336 1.9067
C -0.7460 1.0219 0.5749
O -2.2667 0.4831 -3.4273
C -0.7719 1.4154 1.9987
H 2.8271 -0.0272 -0.6499
C 2.3838 -0.7373 0.0333
C 3.0350 -1.9091 0.3816
H -1.4840 2.7020 -2.3672
H 4.0076 -2.1214 -0.0389
C 2.4432 -2.8091 1.2658
C -1.2611 1.8197 -1.7667
C 1.1292 -0.4583 0.5716
H 2.9521 -3.7222 1.5368
C 1.1971 -2.5184 1.7984
C -2.2808 0.7714 -2.1135
N -0.8048 1.7419 3.1071
H -0.2844 1.4643 -2.0941
O -3.0338 0.2387 -1.3386
H 0.7295 -3.2036 2.4911
H -1.3962 0.1543 0.4469
C 0.5289 -1.3415 1.4602
H -0.6009 3.0312 -0.1253
H -2.9424 -0.1922 -3.5671

Structure: N#C[C@@H](CCC(=O)O)Oc1ccccc1

44
C14H21FN4O3S
O -0.6831 0.2087 1.2018
H -0.2731 -4.0521 -0.4856
C 0.3277 0.3643 0.1591
H 1.5057 3.5056 -0.7466
N -2.4405 -0.3267 3.0762
H -0.8239 3.1830 -1.5543
H -2.6706 0.4402 6.2848
H -0.4196 1.3691 5.0050
H -0.9998 -2.1502 0.5077
C -3.0789 -0.3694 4.2293
C -0.0737 -2.1027 -0.0581
H 2.7233 -2.0656 -2.5916
N 0.0039 -3.1929 -0.9308
S 0.3640 -0.8877 -3.6008
H 2.0393 2.1844 1.3177
C 1.2176 -3.3374 -1.7402
C -0.3475 0.6824 2.3816
H 1.6906 0.0751 -1.9089
H -0.9926 0.7803 -4.5254
H 2.1137 2.0255 -1.4718
C -0.6601 2.1036 -1.5406
C -0.7362 0.5644 -3.4892
H 1.8555 -4.1295 -1.3437
H -1.6545 0.2698 -2.9783
C 2.0042 -2.0350 -1.7733
C 0.2641 1.8160 -0.3519
H -0.9598 -0.6224 -1.2338
C 0.0328 -0.7730 -0.8084
H -0.1704 2.3752 0.4827
H -1.6384 1.6471 -1.3583
F 0.9526 -2.1395 0.9424
H -4.0182 -0.8920 4.2916
N -0.1398 1.7049 -2.8434
O 0.6465 1.3070 2.6635
H 0.9246 -3.6160 -2.7529
C 1.0859 -0.8280 -1.9358
N -1.3204 0.3934 3.3464
C 1.6454 2.4312 -0.5771
H 2.5607 -1.9129 -0.8443
H 1.2969 0.1965 0.6233
C -2.3827 0.3184 5.2568
C -1.2561 0.7951 4.6521
O 2.5394 2.2074 0.4940
H -0.0544 2.4843 -3.4710

Structure: O=C(O[C@@H]1[C@@H](CO)CNCS[C@@H]2CCN[C@@H](F)[C@@H]12)n1cccn1

44
C14H21FN4O3S
N 0.2024 2.5606 2.6623
N -2.1948 -2.7646 -0.0665
H 0.6601 -2.2336 2.7297
O 1.5092 -0.4583 2.2817
H 0.0792 -0.3343 -4.1020
C 0.3653 -1.2829 2.2819
C -1.3355 -2.6067 1.0933
H -2.2013 -3.9768 -1.7574
C -1.5603 -3.2435 -1.2708
C 1.5873 0.4286 -0.7965
F 1.4849 1.7722 -0.3849
S -1.3043 -1.9986 -2.5746
H -0.3373 0.8004 -1.6528
H 1.0246 3.7285 4.1632
H 1.3390 -1.5457 -3.9538
H -0.8752 -3.5537 1.4082
C -1.0519 4.1766 1.6937
H -0.4198 -0.8525 2.9067
H 0.5937 -2.0705 0.3246
C -0.4017 4.7486 2.7512
C 0.8735 -0.7005 -3.4471
H -1.9706 -2.2665 1.9147
C 0.1603 -0.0261 -1.1398
N 2.4973 0.3563 -1.8808
C -1.0901 1.9181 0.7197
H 2.6654 0.4269 -3.9498
C 1.8833 0.4286 -3.1935
H -0.4597 5.7712 3.0752
H 1.2032 0.4576 2.3174
H -1.7359 4.5581 0.9583
H 1.3846 1.3953 -3.2610
O -0.6014 0.7419 1.0521
H -0.5961 -3.7245 -1.0764
C 0.2600 -1.1964 -2.1290
C -0.6732 -0.3477 0.1056
H -1.7118 -0.4682 -0.1997
H 1.9867 -0.1136 0.0586
H 3.1704 -0.3844 -1.7777
H 0.9050 -1.9731 -1.7108
O -1.7948 2.1977 -0.2092
N -0.6737 2.8675 1.6704
C -0.2066 -1.5884 0.8892
H -3.0030 -3.3209 0.1621
C 0.3636 3.6972 3.3142

Structure: O=C(O[C@@H]1[C@@H](CO)CNCS[C@H]2CCN[C@@H](F)[C@H]12)n1cccn1

21
C6H13NO
H -1.0052 -1.0050 1.7244
H -1.4370 -1.3717 0.0496
C 1.6051 -0.2902 1.2752
N -2.5091 1.1357 -0.5389
H -1.6588 1.6580 -2.5402
O -0.8557 1.5912 -2.0088
H 1.4374 -1.7546 -1.0110
H 0.1880 -0.8146 -1.8317
C 0.4562 -0.3214 0.2697
H -2.6714 0.9017 0.4343
C -0.6072 -1.3043 0.7525
H 1.2537 0.0226 2.2596
H -0.1744 -2.2992 0.8611
H 2.3846 0.4027 0.9558
H 0.6717 1.7951 -0.0976
C -1.2671 1.2707 -0.7610
H -0.4674 1.3939 1.1898
H 1.7416 -0.0726 -1.4617
C -0.1225 1.1071 0.1953
C 0.9852 -0.7653 -1.0914
H 2.0522 -1.2798 1.3749

Structure: CC(C)(C)CC(=N)O

28
C7H12F4N2O2S
H 2.1139 0.8064 -2.8660
C -0.9567 -0.0302 0.3282
N -0.9485 -2.4351 -0.0758
C 1.6200 -0.0471 -1.0846
H 1.7342 -1.0271 -0.6261
O -1.7394 1.1121 0.7368
H -2.6213 -1.1541 -0.4559
H -2.2496 -1.4709 1.2376
C -1.8071 -1.3032 0.2545
H 2.0013 2.0093 -0.6237
H -1.4232 -3.3008 0.1381
F -3.9116 0.6141 0.6756
C 0.0584 -0.1773 1.4511
F 2.7709 -0.1626 1.7001
F -3.2316 2.6351 0.4397
O 0.8249 0.9905 1.6761
H -0.7581 -2.4319 -1.0692
C 2.3260 1.0274 -0.2754
H 3.3975 0.9344 -0.4595
H -0.5128 -0.3454 2.3642
C -2.9261 1.3763 0.1782
F -2.9444 1.2042 -1.1470
H 2.6077 1.8292 1.6948
N 2.2057 -0.0904 -2.4042
C 2.1294 0.9738 1.2222
S -0.1823 0.2926 -1.2986
H 0.6781 -1.0497 1.2723
H 1.7448 -0.7797 -2.9834

Structure: NC[C@@]1(OC(F)(F)F)CO[C@@H](F)C[C@H](N)S1

28
C7H12F4N2O2S
F -0.0316 -2.2518 1.4866
H 1.0668 2.3090 0.0494
C 0.1774 -1.3493 2.4518
H 1.0511 3.4041 2.0807
H -0.5782 -1.8210 -0.8675
H 0.0164 0.3403 -2.9338
H -1.2707 -0.8533 -3.1433
C -1.6720 0.6052 -1.6776
N 0.6878 -2.2655 -2.4314
F -2.7523 -0.1673 -1.2746
C 0.5852 0.3846 0.7795
O -1.1851 1.3127 -0.5909
F -1.0282 -1.0348 2.9435
H -2.0603 1.3607 -2.3576
O 0.8643 -0.2750 2.0476
H 2.3658 1.5403 0.9670
H -1.2861 1.1441 1.4244
C 0.0766 -1.2929 -1.5563
H 1.3208 -1.8166 -3.0822
C -0.9178 0.5615 0.5837
H 1.1427 2.0314 2.9573
N 0.7745 2.4339 2.1072
C -0.6954 -0.2951 -2.4032
S 1.4128 -0.4731 -0.5861
C 1.2873 1.7303 0.9433
H 1.2237 -2.9390 -1.9002
F 0.8633 -1.9325 3.4212
H -1.4389 -0.3909 0.5614

Structure: NC[C@@]1(OC(F)(F)F)CO[C@H](F)C[C@@H](N)S1